**Conformers, computed (gas phase, atoms numbered as in the SMILES, hydrogens last, ±0.4 kJ/mol)**

N[C@@H]1C[C@@H]2CC[C@@H](OC(F)(F)F)C[C@@H]2C1:

conformer	shape	ΔE (kJ/mol)
1	H16-N1-C2-C3 -178°; C6-C7-O8-C9 -111°; C7-O8-C9-F10 59°; C3 on C4 axial; O8 on C7 axial; C15 on C14 equatorial	0.0
2	H16-N1-C2-C3 -67°; C6-C7-O8-C9 -116°; C7-O8-C9-F10 60°; C3 on C4 equatorial; O8 on C7 equatorial; C15 on C14 axial	0.5
3	H16-N1-C2-C3 -178°; C6-C7-O8-C9 -166°; C7-O8-C9-F10 -74°; C3 on C4 axial; O8 on C7 axial; C15 on C14 equatorial	2.2
4	H16-N1-C2-C3 -62°; C6-C7-O8-C9 -135°; C7-O8-C9-F10 -178°; C3 on C4 axial; O8 on C7 axial; C15 on C14 equatorial	6.4
5	H16-N1-C2-C3 57°; C6-C7-O8-C9 -172°; C7-O8-C9-F10 -79°; C3 on C4 axial; O8 on C7 axial; C15 on C14 equatorial	8.5

N[C@@H]1C[C@@H]2C[C@@H](OC(F)(F)F)CC[C@H]2C1:

conformer	shape	ΔE (kJ/mol)
1	H16-N1-C2-C3 -58°; C5-C6-O7-C8 -129°; C6-O7-C8-F9 63°; C3 on C4 equatorial; O7 on C6 axial; C15 on C14 equatorial	0.0
2	H16-N1-C2-C3 -58°; C5-C6-O7-C8 -67°; C6-O7-C8-F9 -162°; C3 on C4 equatorial; O7 on C6 axial; C15 on C14 equatorial	2.7
3	H16-N1-C2-C3 -58°; C5-C6-O7-C8 -171°; C6-O7-C8-F9 163°; C3 on C4 equatorial; O7 on C6 axial; C15 on C14 equatorial	3.0
4	H16-N1-C2-C3 -179°; C5-C6-O7-C8 -109°; C6-O7-C8-F9 -63°; C3 on C4 equatorial; O7 on C6 axial; C15 on C14 equatorial	3.0
5	H16-N1-C2-C3 56°; C5-C6-O7-C8 -66°; C6-O7-C8-F9 -160°; C3 on C4 equatorial; O7 on C6 axial; C15 on C14 equatorial	7.5

N[C@@H]1C[C@H]2CC[C@@H](OC(F)(F)F)CC[C@H]2C1:

conformer	shape	ΔE (kJ/mol)
1	H17-N1-C2-C3 -66°; C6-C7-O8-C9 -122°; C7-O8-C9-F10 -179°	0.0
2	H17-N1-C2-C3 -63°; C6-C7-O8-C9 -114°; C7-O8-C9-F10 179°	1.5
3	H17-N1-C2-C3 179°; C6-C7-O8-C9 -169°; C7-O8-C9-F10 -80°	3.6
4	H17-N1-C2-C3 -63°; C6-C7-O8-C9 -67°; C7-O8-C9-F10 -163°	4.4
5	H17-N1-C2-C3 175°; C6-C7-O8-C9 -122°; C7-O8-C9-F10 -60°	5.6

N[C@@H]1C[C@H]2CC[C@H](OC(F)(F)F)CC[C@H]2C1:

conformer	shape	ΔE (kJ/mol)
1	H17-N1-C2-C3 176°; C6-C7-O8-C9 126°; C7-O8-C9-F10 180°	0.0
2	H17-N1-C2-C3 -61°; C6-C7-O8-C9 113°; C7-O8-C9-F10 61°	5.3
3	H17-N1-C2-C3 176°; C6-C7-O8-C9 166°; C7-O8-C9-F10 -164°	13.1
4	H17-N1-C2-C3 175°; C6-C7-O8-C9 106°; C7-O8-C9-F10 -177°	14.1
5	H17-N1-C2-C3 56°; C6-C7-O8-C9 69°; C7-O8-C9-F10 44°	18.0